**Bonds broken and formed (computed, gas phase, 298.15 K, bond dissociation enthalpies in kJ/mol, ±2 kJ/mol)**

C#CNC(=O)O + OO → C#CO + O=C(O)NO
Broken: C-N in C#CNC(=O)O 523.0, O-O in OO 209.5
Formed: C-O in C#CO 512.3, N-O in O=C(O)NO 285.4
ΔH = 732.5 - 797.7 = -65.2 kJ/mol

CCC(=O)C=CCCO + S → CS + CC(=O)C=CCCO
Broken: C-C in CCC(=O)C=CCCO 352.5, S-H in S 380.5
Formed: C-S in CS 311.1, C-H in CC(=O)C=CCCO 401.2
ΔH = 733.0 - 712.3 = 20.7 kJ/mol

N#CCOC(=O)C(N)O + N → NC(=O)C(N)O + N#CCO
Broken: C-O in N#CCOC(=O)C(N)O 422.5, N-H in N 448.6
Formed: C-N in NC(=O)C(N)O 439.8, O-H in N#CCO 449.0
ΔH = 871.1 - 888.8 = -17.7 kJ/mol